Calculated conformers (isolated molecules, atoms numbered as in the SMILES, hydrogens last, machine-learned potential, ±0.4 kJ/mol)

O=C(/C=C\S)OCc1ccc(C(F)(F)F)cc1

{"conformer": "1", "shape": "O1-C2-C3-C4 -1°; C3-C4-S5-H20 1°; O1-C2-O6-C7 -2°; C2-O6-C7-C8 -83°; O6-C7-C8-C9 -75°", "relative_energy_kj_per_mol": 0.0}
{"conformer": "2", "shape": "O1-C2-C3-C4 1°; C3-C4-S5-H20 0°; O1-C2-O6-C7 1°; C2-O6-C7-C8 86°; O6-C7-C8-C9 -95°", "relative_energy_kj_per_mol": 0.1}
{"conformer": "3", "shape": "O1-C2-C3-C4 0°; C3-C4-S5-H20 0°; O1-C2-O6-C7 0°; C2-O6-C7-C8 -180°; O6-C7-C8-C9 87°", "relative_energy_kj_per_mol": 2.9}
{"conformer": "4", "shape": "O1-C2-C3-C4 0°; C3-C4-S5-H20 0°; O1-C2-O6-C7 0°; C2-O6-C7-C8 179°; O6-C7-C8-C9 89°", "relative_energy_kj_per_mol": 3.0}
{"conformer": "5", "shape": "O1-C2-C3-C4 0°; C3-C4-S5-H20 180°; O1-C2-O6-C7 1°; C2-O6-C7-C8 87°; O6-C7-C8-C9 -93°", "relative_energy_kj_per_mol": 5.6}

O=C(/C=C/S)OCc1ccc([N+](=O)[O-])cc1

{"conformer": "1", "shape": "O1-C2-C3-C4 0°; C3-C4-S5-H19 0°; O1-C2-O6-C7 2°; C2-O6-C7-C8 85°; O6-C7-C8-C9 -96°", "relative_energy_kj_per_mol": 0.0}
{"conformer": "2", "shape": "O1-C2-C3-C4 0°; C3-C4-S5-H19 -180°; O1-C2-O6-C7 1°; C2-O6-C7-C8 84°; O6-C7-C8-C9 81°", "relative_energy_kj_per_mol": 0.9}
{"conformer": "3", "shape": "O1-C2-C3-C4 -178°; C3-C4-S5-H19 0°; O1-C2-O6-C7 3°; C2-O6-C7-C8 85°; O6-C7-C8-C9 84°", "relative_energy_kj_per_mol": 2.6}
{"conformer": "4", "shape": "O1-C2-C3-C4 -1°; C3-C4-S5-H19 0°; O1-C2-O6-C7 0°; C2-O6-C7-C8 175°; O6-C7-C8-C9 149°", "relative_energy_kj_per_mol": 3.2}
{"conformer": "5", "shape": "O1-C2-C3-C4 0°; C3-C4-S5-H19 0°; O1-C2-O6-C7 0°; C2-O6-C7-C8 180°; O6-C7-C8-C9 89°", "relative_energy_kj_per_mol": 3.7}

O=C(/C=C\S)OCc1ccc([N+](=O)[O-])cc1

{"conformer": "1", "shape": "O1-C2-C3-C4 0°; C3-C4-S5-H19 0°; O1-C2-O6-C7 1°; C2-O6-C7-C8 85°; O6-C7-C8-C9 83°", "relative_energy_kj_per_mol": 0.0}
{"conformer": "2", "shape": "O1-C2-C3-C4 2°; C3-C4-S5-H19 0°; O1-C2-O6-C7 0°; C2-O6-C7-C8 -173°; O6-C7-C8-C9 43°", "relative_energy_kj_per_mol": 2.8}
{"conformer": "3", "shape": "O1-C2-C3-C4 0°; C3-C4-S5-H19 0°; O1-C2-O6-C7 0°; C2-O6-C7-C8 -180°; O6-C7-C8-C9 -89°", "relative_energy_kj_per_mol": 3.2}
{"conformer": "4", "shape": "O1-C2-C3-C4 0°; C3-C4-S5-H19 180°; O1-C2-O6-C7 2°; C2-O6-C7-C8 83°; O6-C7-C8-C9 78°", "relative_energy_kj_per_mol": 5.1}
{"conformer": "5", "shape": "O1-C2-C3-C4 0°; C3-C4-S5-H19 180°; O1-C2-O6-C7 1°; C2-O6-C7-C8 85°; O6-C7-C8-C9 -96°", "relative_energy_kj_per_mol": 5.2}

O=C(/C=C/S)OCc1ccco1

{"conformer": "1", "shape": "O1-C2-C3-C4 0°; C3-C4-S5-H15 0°; O1-C2-O6-C7 2°; C2-O6-C7-C8 82°; O6-C7-C8-C9 -93°", "relative_energy_kj_per_mol": 0.0}
{"conformer": "2", "shape": "O1-C2-C3-C4 0°; C3-C4-S5-H15 -180°; O1-C2-O6-C7 2°; C2-O6-C7-C8 81°; O6-C7-C8-C9 -92°", "relative_energy_kj_per_mol": 1.1}
{"conformer": "3", "shape": "O1-C2-C3-C4 0°; C3-C4-S5-H15 0°; O1-C2-O6-C7 1°; C2-O6-C7-C8 178°; O6-C7-C8-C9 106°", "relative_energy_kj_per_mol": 2.7}

O=C(/C=C\S)OCc1ccco1

{"conformer": "1", "shape": "O1-C2-C3-C4 1°; C3-C4-S5-H15 0°; O1-C2-O6-C7 2°; C2-O6-C7-C8 81°; O6-C7-C8-C9 -95°", "relative_energy_kj_per_mol": 0.0}
{"conformer": "2", "shape": "O1-C2-C3-C4 1°; C3-C4-S5-H15 0°; O1-C2-O6-C7 -1°; C2-O6-C7-C8 -179°; O6-C7-C8-C9 -105°", "relative_energy_kj_per_mol": 2.4}
{"conformer": "3", "shape": "O1-C2-C3-C4 0°; C3-C4-S5-H15 -180°; O1-C2-O6-C7 -1°; C2-O6-C7-C8 -82°; O6-C7-C8-C9 93°", "relative_energy_kj_per_mol": 6.0}

O=C(/C=C/[N+](=O)[O-])OCBr

{"conformer": "1", "shape": "O1-C2-C3-C4 1°; C3-C4-N5-O6 180°; O1-C2-O8-C9 2°; C2-O8-C9-Br10 85°", "relative_energy_kj_per_mol": 0.0}
{"conformer": "2", "shape": "O1-C2-C3-C4 0°; C3-C4-N5-O6 -1°; O1-C2-O8-C9 0°; C2-O8-C9-Br10 -180°", "relative_energy_kj_per_mol": 8.2}
{"conformer": "3", "shape": "O1-C2-C3-C4 -180°; C3-C4-N5-O6 0°; O1-C2-O8-C9 0°; C2-O8-C9-Br10 -180°", "relative_energy_kj_per_mol": 9.0}